Weakest bonds, calculated (isolated molecules, 298.15 K, ±0.5 kcal/mol)

molecule: weakest bond; bond dissociation enthalpy (kcal/mol)
CSCC=CCOO: O-O; 44.8